**Bonds broken and formed (computed, gas phase, 298.15 K, bond dissociation enthalpies in kJ/mol, from a machine-learned potential, ±2 kJ/mol)**

OCCC1CCC1[SiH3] + ClCl (chlorine) → [SiH3]C1CCC1Cl + OCCCl; broken C-C in OCCC1CCC1[SiH3] 374.8, Cl-Cl in ClCl (chlorine) 242.0; formed C-Cl in [SiH3]C1CCC1Cl 358.1, C-Cl in OCCCl 360.0; ΔH 616.8 - 718.1 = -101.3 kJ/mol